**Electron affinities of radicals (calculated, isolated molecules, 298.15 K, ±0.6 kcal/mol)**

| radical | anion | electron affinity (kcal/mol) |
| --- | --- | --- |
| C=CC[N]C(=O)c1cccc(F)c1 | C=CC[N-]C(=O)c1cccc(F)c1 | 73.2 |
| C=CC[N]C(=O)c1cccc(NC(C)=O)c1 | C=CC[N-]C(=O)c1cccc(NC(C)=O)c1 | 73.2 |
| C=CCNC(=O)c1cccc([N]C(C)=O)c1 | C=CCNC(=O)c1cccc([N-]C(C)=O)c1 | 68.8 |
| [CH2]C(=O)Nc1cccc(C(=O)NCC=C)c1 | C=CCNC(=O)c1cccc(NC([CH2-])=O)c1 | 50.7 |
| C=CC[N]C(=O)c1cccc(O)c1 | C=CC[N-]C(=O)c1cccc(O)c1 | 71.3 |
| C=CCNC(=O)c1cccc([O])c1 | C=CCNC(=O)c1cccc([O-])c1 | 60.2 |
| C=CC[N]C(=O)c1cccc(OC(C)=O)c1 | C=CC[N-]C(=O)c1cccc(OC(C)=O)c1 | 72.8 |
| [CH2]C(=O)Oc1cccc(C(=O)NCC=C)c1 | C=CCNC(=O)c1cccc(OC([CH2-])=O)c1 | 57.1 |
| C=CC[N]C(=O)c1cccc(SC)c1 | C=CC[N-]C(=O)c1cccc(SC)c1 | 71.6 |
| C=CC[N]C(=O)c1cccc([N+](=O)[O-])c1 | C=CC[N-]C(=O)c1cccc([N+](=O)[O-])c1 | 79.0 |